Effects of one substituent (calculated, isolated molecules, 298.15 K, ±0.03 eV)

Bond dissociation enthalpy:

substituent,molecule,product,bond dissociation enthalpy (eV)
carbamoyl,NC(=O)CNS(=O)(=O)c1cccc(S)c1,[CH2]C(N)=O + [NH]S(=O)(=O)c1cccc(S)c1,3.889
chloro,O=S(=O)(NCCl)c1cccc(S)c1,[NH]S(=O)(=O)c1cccc(S)c1 + [CH2]Cl,3.956
mercapto,O=S(=O)(NCS)c1cccc(S)c1,[NH]S(=O)(=O)c1cccc(S)c1 + [CH2]S,3.687
vinyl,C=CCNS(=O)(=O)c1cccc(S)c1,[CH2]C=C + [NH]S(=O)(=O)c1cccc(S)c1,3.360
methylsulfonyl,CS(=O)(=O)CNS(=O)(=O)c1cccc(S)c1,[CH2]S(C)(=O)=O + [NH]S(=O)(=O)c1cccc(S)c1,4.070

Deprotonation enthalpy:

substituent,molecule,product,deprotonation enthalpy (eV)
acetamido,CC(=O)Nc1ccc(OC(C)=O)[nH]1,CC(=O)Nc1ccc(OC(C)=O)[n-]1,14.705
H,CC(=O)Oc1ccc[nH]1,CC(=O)Oc1ccc[n-]1,14.993
bromo,CC(=O)Oc1ccc(Br)[nH]1,CC(=O)Oc1ccc(Br)[n-]1,14.528
isopropyl,CC(=O)Oc1ccc(C(C)C)[nH]1,CC(=O)Oc1ccc(C(C)C)[n-]1,14.927
cyclopropyl,CC(=O)Oc1ccc(C2CC2)[nH]1,CC(=O)Oc1ccc(C2CC2)[n-]1,14.962

Hydrogenation of the C=O bond with [H][H]:

substituent,molecule,product,reaction enthalpy (eV)
chloromethyl,O=CCC(CCl)COc1ccccc1,OCCC(CCl)COc1ccccc1,-0.691
methylsulfonyl,CS(=O)(=O)C(CC=O)COc1ccccc1,CS(=O)(=O)C(CCO)COc1ccccc1,-0.702
H,O=CCCCOc1ccccc1,OCCCCOc1ccccc1,-0.732
2-hydroxyethyl,O=CCC(CCO)COc1ccccc1,OCCC(CCO)COc1ccccc1,-0.629
acetoxy,CC(=O)OC(CC=O)COc1ccccc1,CC(=O)OC(CCO)COc1ccccc1,-0.872